Bond lengths and angles of C[Si](C)(C)[C@@H](N)CC(F)F (calculated, isolated molecules, atoms numbered as in the SMILES, hydrogens last)

bond: length (Å)
C1-Si2: 1.868
Si2-C3: 1.871
Si2-C4: 1.869
Si2-C5: 1.894
C5-N6: 1.482
C5-C7: 1.527
C7-C8: 1.504
C8-F9: 1.363
C8-F10: 1.365
C1-H11: 1.091
C1-H12: 1.091
C1-H13: 1.091
C3-H14: 1.091
C3-H15: 1.092
C3-H16: 1.091
C4-H17: 1.091
C4-H18: 1.091
C4-H19: 1.091
C5-H20: 1.095
N6-H21: 1.014
N6-H22: 1.012
C7-H23: 1.092
C7-H24: 1.091
C8-H25: 1.086

angle: value (degrees)
C1-Si2-C3: 110.0
C1-Si2-C4: 109.8
C1-Si2-C5: 110.0
C3-Si2-C4: 109.9
C3-Si2-C5: 108.9
C4-Si2-C5: 108.2
Si2-C5-N6: 113.9
Si2-C5-C7: 112.8
N6-C5-C7: 108.3
C5-C7-C8: 112.2
C7-C8-F9: 109.9
C7-C8-F10: 109.7
F9-C8-F10: 106.6